**Electron affinities of radicals (calculated, gas phase, 298.15 K, ±0.02 eV)**

radical	anion	electron affinity (eV)
CC(O)(O)[CH]C(=O)O	CC(O)(O)[CH-]C(=O)O	2.446
CC(O)(O)CC([O])=O	CC(O)(O)CC(=O)[O-]	4.128